**Computed bond lengths and angles (isolated molecules, atoms numbered as in the SMILES, hydrogens last)**

C#C[C@@]1(P(C)C)CCCC[C@H](NC)[C@@H]1B(O)O:

bond,length (Å)
C1#C2,1.209
C2-C3,1.462
C3-P4,1.901
P4-C5,1.839
P4-C6,1.838
C3-C7,1.546
C7-C8,1.530
C8-C9,1.531
C9-C10,1.536
C10-C11,1.531
C11-N12,1.477
N12-C13,1.461
C11-C14,1.553
C14-B15,1.600
B15-O16,1.360
B15-O17,1.362
C14-C3,1.550

angle,value (degrees)
C1-C2-C3,177.9
C2-C3-P4,108.5
C2-C3-C7,110.6
C2-C3-C14,108.2
P4-C3-C7,106.6
P4-C3-C14,109.8
C7-C3-C14,113.1
C3-P4-C5,100.6
C3-P4-C6,101.3
C5-P4-C6,97.9
C3-C7-C8,114.7
C7-C8-C9,116.7
C8-C9-C10,117.3
C9-C10-C11,115.6

C#CCC(=O)Cc1ccc(Cl)cc1:

bond,length (Å)
C1#C2,1.205
C2-C3,1.459
C3-C4,1.528
C4=O5,1.208
C4-C6,1.516
C6-C7,1.509
C7:C8,1.393
C8:C9,1.391
C9:C10,1.387
C10-Cl11,1.731
C10:C12,1.389
C12:C13,1.388
C13:C7,1.396

angle,value (degrees)
C1-C2-C3,178.8
C2-C3-C4,113.6
C3-C4-O5,120.4
C3-C4-C6,117.3
O5-C4-C6,122.3
C4-C6-C7,110.0
C6-C7-C8,121.4
C6-C7-C13,119.7
C8-C7-C13,118.8
C7-C8-C9,120.9
C8-C9-C10,119.2
C9-C10-Cl11,119.5
C9-C10-C12,121.1
Cl11-C10-C12,119.4